Calculated electron affinities of radicals (gas phase, 298.15 K, ±0.5 kcal/mol):

radical	anion	electron affinity (kcal/mol)
CSc1coc([N]C(C)=O)n1	CSc1coc([N-]C(C)=O)n1	64.7
[CH2]C(=O)Nc1nc(SC)co1	[CH2-]C(=O)Nc1nc(SC)co1	49.9
CSc1coc([S])n1	CSc1coc([S-])n1	64.7